Conformers, calculated (isolated molecules, atoms numbered as in the SMILES, hydrogens last, machine-learned potential, ±0.1 kcal/mol)

C=CCOOC

conformer: shape | energy above the lowest (kcal/mol)
- 1: C1-C2-C3-O4 120°; C2-C3-O4-O5 -71°; C3-O4-O5-C6 122° | 0.00
- 2: C1-C2-C3-O4 126°; C2-C3-O4-O5 -66°; C3-O4-O5-C6 -131° | 0.55
- 3: C1-C2-C3-O4 120°; C2-C3-O4-O5 71°; C3-O4-O5-C6 -134° | 0.56
- 4: C1-C2-C3-O4 -122°; C2-C3-O4-O5 -174°; C3-O4-O5-C6 -125° | 0.61
- 5: C1-C2-C3-O4 -120°; C2-C3-O4-O5 -175°; C3-O4-O5-C6 120° | 0.71

COOCB(O)O

- 1: C1-O2-O3-C4 -154°; O2-O3-C4-B5 -61°; O3-C4-B5-O6 10°; C4-B5-O6-H13 7°; C4-B5-O7-H14 -179°; hydrogen bond O6-H···O2 2.04 Å | 0.00
- 2: C1-O2-O3-C4 107°; O2-O3-C4-B5 173°; O3-C4-B5-O6 171°; C4-B5-O6-H13 179°; C4-B5-O7-H14 1°; hydrogen bond O7-H···O3 2.22 Å | 0.20
- 3: C1-O2-O3-C4 177°; O2-O3-C4-B5 177°; O3-C4-B5-O6 176°; C4-B5-O6-H13 -1°; C4-B5-O7-H14 0°; hydrogen bond O7-H···O3 2.22 Å | 2.42
- 4: C1-O2-O3-C4 -158°; O2-O3-C4-B5 -62°; O3-C4-B5-O6 10°; C4-B5-O6-H13 7°; C4-B5-O7-H14 1°; hydrogen bond O6-H···O2 2.05 Å | 2.88
- 5: C1-O2-O3-C4 -129°; O2-O3-C4-B5 -178°; O3-C4-B5-O6 3°; C4-B5-O6-H13 -180°; C4-B5-O7-H14 -180° | 6.25

COOCC(=O)OC

- 1: C1-O2-O3-C4 136°; O2-O3-C4-C5 -71°; O3-C4-C5-O6 -12°; C4-C5-O7-C8 177° | 0.00
- 2: C1-O2-O3-C4 145°; O2-O3-C4-C5 -67°; O3-C4-C5-O6 159°; C4-C5-O7-C8 -179° | 0.85
- 3: C1-O2-O3-C4 -127°; O2-O3-C4-C5 -64°; O3-C4-C5-O6 153°; C4-C5-O7-C8 180° | 2.06
- 4: C1-O2-O3-C4 -179°; O2-O3-C4-C5 -179°; O3-C4-C5-O6 0°; C4-C5-O7-C8 -179° | 2.94